Conformers, computed (isolated molecules, atoms numbered as in the SMILES, hydrogens last, ±0.1 kcal/mol)

**FC(F)(F)c1ccc([SiH2]OCc2ccco2)cc1**

conformer: shape, relative energy (kcal/mol)
1: F1-C2-C5-C6 22°; C7-C8-Si9-O10 132°; C8-Si9-O10-C11 -73°; Si9-O10-C11-C12 49°; O10-C11-C12-C13 -104°, 0.00
2: F1-C2-C5-C6 -40°; C7-C8-Si9-O10 -45°; C8-Si9-O10-C11 -74°; Si9-O10-C11-C12 48°; O10-C11-C12-C13 -103°, 0.00
3: F1-C2-C5-C6 -131°; C7-C8-Si9-O10 -48°; C8-Si9-O10-C11 -71°; Si9-O10-C11-C12 57°; O10-C11-C12-C13 -106°, 0.20
4: F1-C2-C5-C6 108°; C7-C8-Si9-O10 -136°; C8-Si9-O10-C11 72°; Si9-O10-C11-C12 -55°; O10-C11-C12-C13 -93°, 0.45
5: F1-C2-C5-C6 -74°; C7-C8-Si9-O10 -139°; C8-Si9-O10-C11 74°; Si9-O10-C11-C12 -56°; O10-C11-C12-C13 -93°, 0.50

**CO/C(Cc1ccc([N+](=O)[O-])cc1)=N/CCCl**

1: C1-O2-C3-C4 -180°; O2-C3-C4-C5 102°; C3-C4-C5-C6 -50°; C7-C8-N9-O10 0°; C3-N14-C15-C16 -112°, 0.00
2: C1-O2-C3-C4 177°; O2-C3-C4-C5 -99°; C3-C4-C5-C6 -128°; C7-C8-N9-O10 180°; C3-N14-C15-C16 -128°, 0.29
3: C1-O2-C3-C4 -177°; O2-C3-C4-C5 91°; C3-C4-C5-C6 -63°; C7-C8-N9-O10 -180°; C3-N14-C15-C16 178°, 0.84
4: C1-O2-C3-C4 177°; O2-C3-C4-C5 -93°; C3-C4-C5-C6 -116°; C7-C8-N9-O10 -180°; C3-N14-C15-C16 171°, 0.84
5: C1-O2-C3-C4 -178°; O2-C3-C4-C5 97°; C3-C4-C5-C6 -57°; C7-C8-N9-O10 -179°; C3-N14-C15-C16 -177°, 0.86

**CO/C(Cc1ccc([N+](=O)[O-])cc1)=N\CCCl**

1: C1-O2-C3-C4 -4°; O2-C3-C4-C5 -76°; C3-C4-C5-C6 -40°; C7-C8-N9-O10 -180°; C3-N14-C15-C16 143°, 0.00
2: C1-O2-C3-C4 -9°; O2-C3-C4-C5 -74°; C3-C4-C5-C6 137°; C7-C8-N9-O10 -2°; C3-N14-C15-C16 180°, 0.52
3: C1-O2-C3-C4 -23°; O2-C3-C4-C5 -68°; C3-C4-C5-C6 141°; C7-C8-N9-O10 179°; C3-N14-C15-C16 -113°, 0.73
4: C1-O2-C3-C4 -13°; O2-C3-C4-C5 -74°; C3-C4-C5-C6 -44°; C7-C8-N9-O10 179°; C3-N14-C15-C16 77°, 0.97
5: C1-O2-C3-C4 -18°; O2-C3-C4-C5 -70°; C3-C4-C5-C6 -44°; C7-C8-N9-O10 -1°; C3-N14-C15-C16 -148°, 0.98